Calculated tautomeric equilibria (isolated molecules, 298.15 K, from a machine-learned potential, ±1.9 kJ/mol)

{"tautomer_a": "CC(=O)NCOCN(C)C", "tautomer_b": "C=C(O)NCOCN(C)C", "delta_h_a_to_b_kj_per_mol": 103, "delta_g_a_to_b_kj_per_mol": 107}
{"tautomer_a": "CC(=O)NCOCN(C)C", "tautomer_b": "CC(O)=NCOCN(C)C", "delta_h_a_to_b_kj_per_mol": 47, "delta_g_a_to_b_kj_per_mol": 50}